## Enthalpies of homolysis of CC(=O)COC(=O)C(N)C(C)(C)C, computed (isolated molecules, 298.15 K, some bonds left out, machine-learned potential, ±2 kJ/mol)

{"bond": "C-H", "radicals_formed": "[CH2]C(C)(C)C(N)C(=O)OCC(C)=O + hydrogen atom ([H])", "enthalpy_of_homolysis_kj_per_mol": 427.5}
{"bond": "N-H", "radicals_formed": "CC(=O)COC(=O)C([NH])C(C)(C)C + hydrogen atom ([H])", "enthalpy_of_homolysis_kj_per_mol": 420.6}
{"bond": "C-O", "radicals_formed": "CC(=O)C[O] + CC(C)(C)C(N)[C]=O", "enthalpy_of_homolysis_kj_per_mol": 412.2}
{"bond": "C-H", "radicals_formed": "[CH2]C(=O)COC(=O)C(N)C(C)(C)C + hydrogen atom ([H])", "enthalpy_of_homolysis_kj_per_mol": 404.9}
{"bond": "C-H", "radicals_formed": "CC(=O)[CH]OC(=O)C(N)C(C)(C)C + hydrogen atom ([H])", "enthalpy_of_homolysis_kj_per_mol": 376.0}
{"bond": "C-C", "radicals_formed": "CC(=O)CO[C]=O + CC(C)(C)[CH]N", "enthalpy_of_homolysis_kj_per_mol": 369.1}
{"bond": "C-C", "radicals_formed": "C[C](C)C(N)C(=O)OCC(C)=O + methyl radical ([CH3])", "enthalpy_of_homolysis_kj_per_mol": 364.5}
{"bond": "C-C", "radicals_formed": "methyl radical ([CH3]) + CC(C)(C)C(N)C(=O)OC[C]=O", "enthalpy_of_homolysis_kj_per_mol": 358.1}
{"bond": "C-C", "radicals_formed": "acetyl radical (C[C]=O) + [CH2]OC(=O)C(N)C(C)(C)C", "enthalpy_of_homolysis_kj_per_mol": 342.7}
{"bond": "C-H", "radicals_formed": "CC(=O)COC(=O)[C](N)C(C)(C)C + hydrogen atom ([H])", "enthalpy_of_homolysis_kj_per_mol": 338.6}
{"bond": "C-N", "radicals_formed": "CC(=O)COC(=O)[CH]C(C)(C)C + amino radical ([NH2])", "enthalpy_of_homolysis_kj_per_mol": 338.1}
{"bond": "C-C", "radicals_formed": "CC(=O)COC(=O)[CH]N + tert-butyl radical (C[C](C)C)", "enthalpy_of_homolysis_kj_per_mol": 281.1}